Enthalpies of isomers of C11H9ClO4, calculated (gas phase, 298.15 K, ±0.7 kcal/mol)

| isomer | relative enthalpy (kcal/mol) |
| --- | --- |
| O=C(O)C(=O)/C=C/[C@H](O)c1ccc(Cl)cc1 | 27.8 |
| O=C(O)/C=C/C(=O)OCc1ccc(Cl)cc1 | 14.2 |
| O=C(O)[C@H]1COC(=O)[C@@H]1c1ccc(Cl)cc1 | 0.0 |